Vibrations (calculated, isolated molecules, harmonic):

N#CCC(=O)O/N=C\CCl, C5H5ClN2O2:

Frequencies (harmonic, cm-1): 16, 25, 54, 60, 138, 148, 250, 277, 341, 381, 465, 500, 582, 616, 659, 818, 822, 921, 951, 955, 969, 992, 1083, 1197, 1223, 1243, 1284, 1325, 1335, 1452, 1462, 1693, 1855, 2308, 3083, 3095, 3132, 3149, 3196
Zero-point energy: 263.5 kJ/mol
Entropy at 298.15 K (vibrations below 60 cm^-1 counted as 60): 438.7 J/(mol K)
Rotational constants (GHz): 1.831, 0.575, 0.440

CC(C)(C)c1coc(CNS(=O)(=O)c2cncc3cc[nH]c23)n1, C15H18N4O3S:

Frequencies (harmonic, cm-1): 10, 24, 30, 56, 59, 83, 119, 140, 167, 171, 207, 216, 229, 240, 258, 280, 288, 297, 298, 321, 332, 344, 353, 390, 443, 457, 467, 486, 534, 536, 565, 574, 591, 600, 617, 642, 647, 650, 661, 719, 743, 763, 780, 786, 838, 846, 866, 883, 914, 915, 951, 956, 960, 966, 968, 975, 985, 1019, 1051, 1055, 1086, 1113, 1123, 1133, 1151, 1177, 1180, 1234, 1239, 1244, 1250, 1257, 1273, 1307, 1331, 1342, 1361, 1371, 1374, 1391, 1396, 1400, 1426, 1438, 1460, 1474, 1482, 1483, 1492, 1493, 1496, 1507, 1509, 1525, 1552, 1612, 1627, 1635, 1652, 3027, 3029, 3033, 3071, 3103, 3106, 3108, 3112, 3122, 3124, 3148, 3166, 3178, 3256, 3275, 3304, 3575, 3646
Zero-point energy: 857.1 kJ/mol
Entropy at 298.15 K (vibrations below 60 cm^-1 counted as 60): 618.6 J/(mol K)
Rotational constants (GHz): 0.385, 0.220, 0.187

Brc1ccccc1/C=N/c1cnc(CN[C@]23CCC[C@H]2CC3)cn1, C19H21BrN4:

Frequencies (harmonic, cm-1): 6, 17, 24, 32, 49, 60, 85, 95, 122, 130, 140, 154, 180, 222, 239, 262, 277, 318, 337, 360, 381, 392, 410, 424, 448, 466, 511, 535, 552, 569, 582, 590, 636, 657, 677, 714, 727, 743, 770, 794, 812, 825, 834, 851, 868, 887, 889, 902, 913, 928, 934, 956, 958, 970, 979, 980, 999, 1008, 1016, 1020, 1045, 1049, 1062, 1066, 1070, 1074, 1135, 1137, 1169, 1170, 1176, 1190, 1208, 1225, 1228, 1232, 1238, 1256, 1265, 1277, 1279, 1287, 1291, 1303, 1312, 1321, 1329, 1335, 1345, 1353, 1373, 1389, 1418, 1472, 1473, 1486, 1492, 1496, 1499, 1503, 1510, 1514, 1516, 1565, 1607, 1627, 1639, 1658, 2944, 3034, 3039, 3041, 3045, 3062, 3074, 3087, 3088, 3091, 3099, 3105, 3123, 3125, 3173, 3190, 3194, 3202, 3212, 3217, 3490
Zero-point energy: 972.0 kJ/mol
Entropy at 298.15 K (vibrations below 60 cm^-1 counted as 60): 643.5 J/(mol K)
Rotational constants (GHz): 0.606, 0.052, 0.049

Brc1ccccc1/C=N/c1cnc(CN[C@]23CCC[C@@H]2CC3)cn1, C19H21BrN4:

Frequencies (harmonic, cm-1): 6, 16, 26, 30, 49, 58, 86, 114, 135, 144, 151, 172, 185, 231, 246, 274, 281, 322, 326, 349, 378, 408, 413, 425, 455, 478, 504, 534, 548, 568, 586, 613, 646, 660, 663, 700, 725, 752, 770, 778, 793, 813, 817, 845, 868, 874, 889, 899, 907, 914, 923, 931, 958, 964, 980, 1000, 1008, 1014, 1020, 1023, 1044, 1048, 1050, 1066, 1067, 1105, 1137, 1148, 1161, 1176, 1178, 1186, 1190, 1215, 1224, 1230, 1242, 1245, 1255, 1264, 1275, 1276, 1292, 1303, 1310, 1312, 1319, 1329, 1339, 1349, 1389, 1417, 1427, 1472, 1476, 1482, 1497, 1499, 1502, 1511, 1512, 1515, 1526, 1566, 1606, 1627, 1638, 1657, 2941, 3005, 3056, 3061, 3066, 3070, 3076, 3077, 3102, 3118, 3120, 3126, 3133, 3136, 3172, 3190, 3194, 3202, 3211, 3216, 3513
Zero-point energy: 973.1 kJ/mol
Entropy at 298.15 K (vibrations below 60 cm^-1 counted as 60): 637.7 J/(mol K)
Rotational constants (GHz): 0.553, 0.056, 0.053

Brc1ccccc1/C=N\c1cnc(CN[C@]23CCC[C@@H]2CC3)cn1, C19H21BrN4:

Frequencies (harmonic, cm-1): 9, 16, 22, 26, 47, 60, 93, 106, 132, 147, 170, 181, 219, 235, 262, 275, 301, 323, 331, 364, 395, 409, 425, 434, 465, 478, 485, 543, 546, 568, 605, 637, 654, 656, 667, 699, 742, 752, 767, 773, 787, 812, 821, 826, 860, 862, 881, 894, 899, 911, 920, 927, 951, 957, 962, 975, 999, 1002, 1005, 1028, 1047, 1048, 1056, 1066, 1074, 1099, 1138, 1144, 1161, 1177, 1180, 1187, 1199, 1211, 1220, 1233, 1240, 1243, 1253, 1258, 1269, 1273, 1298, 1301, 1306, 1307, 1319, 1321, 1334, 1352, 1398, 1418, 1428, 1472, 1478, 1487, 1494, 1496, 1502, 1508, 1514, 1516, 1531, 1564, 1611, 1626, 1637, 1690, 2962, 3001, 3052, 3061, 3068, 3070, 3078, 3089, 3094, 3107, 3122, 3130, 3131, 3161, 3176, 3184, 3187, 3195, 3208, 3216, 3500
Zero-point energy: 973.6 kJ/mol
Entropy at 298.15 K (vibrations below 60 cm^-1 counted as 60): 631.5 J/(mol K)
Rotational constants (GHz): 0.529, 0.066, 0.065

C[C@H]1N[C@H](O)C[C@@H]([N+](=O)[O-])[C@H]1S(C)(=O)=O, C7H14N2O5S:

Frequencies (harmonic, cm-1): 36, 81, 102, 124, 149, 174, 190, 195, 230, 244, 253, 276, 291, 329, 353, 386, 400, 405, 466, 481, 501, 535, 559, 593, 663, 710, 745, 786, 789, 823, 878, 890, 940, 960, 973, 979, 984, 994, 1049, 1106, 1112, 1133, 1155, 1179, 1213, 1230, 1248, 1261, 1307, 1322, 1343, 1351, 1358, 1362, 1384, 1397, 1404, 1408, 1417, 1436, 1460, 1465, 1494, 1502, 1514, 1526, 1617, 3038, 3045, 3045, 3058, 3070, 3086, 3096, 3124, 3143, 3148, 3167, 3174, 3526, 3818
Zero-point energy: 614.6 kJ/mol
Entropy at 298.15 K (vibrations below 60 cm^-1 counted as 60): 498.7 J/(mol K)
Rotational constants (GHz): 0.657, 0.617, 0.406